# Bonds broken and formed (computed, gas phase, 298.15 K, bond dissociation enthalpies in kcal/mol, ±0.5 kcal/mol)

O=C(O)CC=S + N → NC(=S)CC(=O)O + [H][H]; broken C-H in O=C(O)CC=S 93.6, N-H in N 107.2; formed C-N in NC(=S)CC(=O)O 102.3, H-H in [H][H] 104.1; ΔH 200.8 - 206.4 = -5.6 kcal/mol

COc1cscc1CN + Br → NCc1cscc1Br + CO; broken C-O in COc1cscc1CN 103.7, Br-H in Br 87.2; formed C-Br in NCc1cscc1Br 84.5, O-H in CO 104.7; ΔH 190.9 - 189.2 = 1.7 kcal/mol

CSC=CC1CC1C + ClCl → Cl + CC1CC1C=CSCCl; broken H-C in CSC=CC1CC1C 93.6, Cl-Cl in ClCl 57.8; formed H-Cl in Cl 103.0, C-Cl in CC1CC1C=CSCCl 74.8; ΔH 151.4 - 177.8 = -26.4 kcal/mol